## Reaction enthalpies from bond strengths, computed (isolated molecules, 298.15 K, bond dissociation enthalpies in kJ/mol, machine-learned potential, ±2 kJ/mol)

CSC=CN(C)CCC#N + O → CSC=CO + CNCCC#N: ΔH 25 kJ/mol
  broken: C-N in CSC=CN(C)CCC#N 396, O-H in O 496
  formed: C-O in CSC=CO 471, N-H in CNCCC#N 396